**Acidities of O=CC1COC(Br)C1, computed (isolated molecules, 298.15 K, ±0.5 kcal/mol)**

| ion formed | atom | deprotonation enthalpy (kcal/mol) |
| --- | --- | --- |
| O=C[C-]1COC(Br)C1 | C | 351.4 |